## Geometry, computed (isolated molecules, Å, at the energy minimum)

### CSCC(C)(C)F, C5H11FS

Rotational constants (GHz): 3.544, 1.381, 1.284

18
CSCC(C)(C)F C5H11FS
C 1.445 -0.977 -0.594
H 1.347 -1.620 0.277
H -1.256 -0.661 -1.283
H 1.733 1.548 -1.625
C -0.951 -0.179 -0.353
C 0.518 0.210 -0.474
H -1.783 -0.837 3.219
F 0.868 0.891 0.707
H 0.485 0.719 -2.565
H 0.042 2.051 -1.485
H -2.075 0.592 2.216
H -1.551 0.724 -0.236
H 1.198 -1.557 -1.484
C -1.403 -0.246 2.389
H 2.474 -0.633 -0.676
H -0.408 0.118 2.621
S -1.386 -1.339 0.956
C 0.704 1.196 -1.610

### CSCC(C)(C)N(C)C, C7H17NS

Rotational constants (GHz): 2.099, 0.881, 0.802

26
CSCC(C)(C)N(C)C C7H17NS
H -2.348 -0.004 -0.433
H 0.642 0.820 -2.481
C -0.170 0.080 -0.601
H 0.351 3.314 0.227
C 0.854 0.056 -1.736
C 0.050 2.527 -0.463
H 1.860 0.205 -1.349
C 1.525 -2.876 1.726
H -1.763 0.903 -1.834
H 0.756 2.523 -1.287
H -1.689 -0.855 -1.828
H -1.852 1.485 1.159
H 0.816 -0.910 -2.240
H 2.418 -3.044 2.323
C 0.012 -1.183 0.250
H -0.945 2.791 -0.853
S 1.543 -1.149 1.211
C -0.792 1.349 1.413
H -0.833 -1.320 0.927
H -0.480 2.209 2.004
H -0.685 0.467 2.039
H 0.649 -3.092 2.336
H 0.043 -2.047 -0.416
C -1.580 0.033 -1.205
N 0.074 1.261 0.249
H 1.545 -3.542 0.865

### CSCC(C)(C)O, C5H12OS

Rotational constants (GHz): 3.646, 1.350, 1.254

19
CSCC(C)(C)O C5H12OS
O -1.034 -1.033 -0.272
H 1.248 0.336 -0.968
H -2.334 0.953 -1.354
C -1.253 1.070 -1.292
S 1.604 -0.579 1.197
H -0.808 0.659 -2.197
H 2.698 -2.609 0.684
H -1.224 1.915 1.327
C 2.210 -1.854 0.073
H 1.035 1.549 0.296
H -1.019 2.133 -1.235
H -0.681 -1.502 0.494
C -0.722 0.342 -0.072
C 0.799 0.525 0.007
H 1.393 -2.306 -0.483
H -2.464 0.663 1.141
H 2.939 -1.432 -0.616
H -0.997 0.326 2.071
C -1.393 0.845 1.197

### CSCC(C)(C)S(C)(=O)=O, C6H14O2S2

Rotational constants (GHz): 1.858, 0.597, 0.582

24
CSCC(C)(C)S(C)(=O)=O C6H14O2S2
H 1.057 -1.635 -0.325
C -1.555 -2.916 -0.903
C 0.913 0.947 -1.307
H 0.400 1.835 -1.670
H 1.894 -0.543 0.770
O -0.965 2.586 0.474
H 1.011 0.235 -2.126
H -1.874 -0.507 0.150
C 0.909 -0.870 0.437
S -0.258 1.501 1.096
C 0.128 0.280 -0.184
H -1.591 -3.771 -1.574
H -2.517 -2.813 -0.408
H 1.916 1.221 -0.983
H 1.037 2.847 2.432
C 1.297 2.136 1.651
H 0.376 -1.299 1.283
O -0.859 0.805 2.201
H -0.773 -3.077 -0.165
H -1.764 0.692 -1.134
S -1.221 -1.472 -1.930
C -1.261 -0.162 -0.683
H 1.798 2.645 0.834
H 1.902 1.335 2.063

### CSCC(C)(C)[N+](=O)[O-], C5H11NO2S

Rotational constants (GHz): 1.840, 1.174, 0.989

20
CSCC(C)(C)[N+](=O)[O-] C5H11NO2S
H 1.073 -2.612 0.211
H -0.545 -2.410 -0.482
H -2.644 1.470 0.280
H -0.021 0.121 -2.063
O 0.545 0.098 2.158
H -1.417 -0.207 -1.036
C 0.505 -0.554 -0.119
C -0.420 0.232 -1.054
H -2.107 3.133 0.566
H 2.330 -0.112 -1.103
C 1.917 -0.011 -0.099
H 0.894 -2.152 -1.484
S -0.552 2.011 -0.785
H 1.932 1.037 0.183
N -0.100 -0.445 1.277
H 2.538 -0.574 0.593
O -1.226 -0.900 1.421
C 0.473 -2.031 -0.488
H -1.386 1.811 1.495
C -1.789 2.094 0.527